One bond to hydrogen stretched or pressed: calculated positions (bohr) and forces (hartree/bohr, ±0.00018); atoms in the order of the SMILES, hydrogens last

| molecule | bond | relaxed length (bohr) | length (bohr) | force on H, away from its neighbour (hartree/bohr) | energy above the relaxed shape (hartree) |
| --- | --- | --- | --- | --- | --- |
| C=CO[C@@H](/C=C/C#N)C1CC1 | C10–H19 | 2.037 | 2.444 | -0.0813 | 0.0202 |
| NC[C@@H](F)CCO | O7–H17 | 1.810 | 1.665 | 0.1031 | 0.0068 |

## C=CO[C@@H](/C=C/C#N)C1CC1

| atom | x (bohr) | y (bohr) | z (bohr) | Fx (hartree/bohr) | Fy (hartree/bohr) | Fz (hartree/bohr) |
| --- | --- | --- | --- | --- | --- | --- |
| C1 | -0.048 | -0.778 | 5.251 | -0.0005 | 0.0004 | 0.0001 |
| C2 | 1.231 | -2.249 | 3.658 | 0.0003 | -0.0001 | -0.0003 |
| O3 | 1.358 | -2.086 | 1.098 | -0.0002 | 0.0001 | -0.0004 |
| C4 | -0.248 | -0.308 | -0.109 | 0.0001 | -0.0004 | 0.0008 |
| C5 | 0.810 | 2.321 | -0.050 | -0.0003 | -0.0004 | -0.0005 |
| C6 | 3.111 | 2.899 | 0.808 | 0.0003 | 0.0003 | 0.0003 |
| C7 | 4.046 | 5.432 | 0.740 | 0.0007 | 0.0019 | -0.0003 |
| N8 | 4.825 | 7.479 | 0.693 | -0.0007 | -0.0018 | 0.0001 |
| C9 | -0.612 | -1.158 | -2.793 | 0.0013 | -0.0021 | -0.0017 |
| C10 | -2.585 | -3.112 | -3.345 | 0.0159 | -0.0477 | -0.0542 |
| C11 | -3.006 | -0.413 | -4.124 | 0.0000 | -0.0015 | -0.0021 |
| H12 | -1.149 | 0.836 | 4.669 | 0.0002 | -0.0002 | 0.0000 |
| H13 | 0.044 | -1.205 | 7.239 | 0.0000 | -0.0001 | 0.0002 |
| H14 | 2.367 | -3.815 | 4.308 | 0.0000 | -0.0001 | 0.0001 |
| H15 | -2.093 | -0.315 | 0.834 | 0.0000 | 0.0000 | 0.0001 |
| H16 | -0.386 | 3.783 | -0.838 | -0.0001 | 0.0001 | 0.0001 |
| H17 | 4.339 | 1.473 | 1.599 | -0.0001 | -0.0002 | 0.0000 |
| H18 | 1.103 | -1.207 | -3.902 | -0.0002 | 0.0004 | 0.0001 |
| H19 | -2.108 | -4.752 | -5.093 | -0.0162 | 0.0540 | 0.0586 |
| H20 | -3.658 | -3.825 | -1.763 | 0.0000 | -0.0029 | -0.0016 |
| H21 | -4.377 | 0.672 | -3.070 | -0.0007 | -0.0001 | 0.0003 |
| H22 | -2.887 | 0.054 | -6.104 | 0.0000 | 0.0003 | 0.0001 |

## NC[C@@H](F)CCO

| atom | x (bohr) | y (bohr) | z (bohr) | Fx (hartree/bohr) | Fy (hartree/bohr) | Fz (hartree/bohr) |
| --- | --- | --- | --- | --- | --- | --- |
| N1 | 4.716 | -2.359 | 1.487 | 0.0001 | 0.0001 | 0.0001 |
| C2 | 3.309 | -0.607 | -0.092 | -0.0005 | -0.0003 | -0.0005 |
| C3 | 0.519 | -0.390 | 0.509 | 0.0004 | -0.0001 | 0.0000 |
| F4 | 0.298 | 0.361 | 3.044 | -0.0001 | 0.0000 | -0.0001 |
| C5 | -0.838 | 1.530 | -1.109 | 0.0001 | 0.0012 | 0.0003 |
| C6 | -3.646 | 1.624 | -0.589 | 0.0012 | -0.0013 | -0.0004 |
| O7 | -4.679 | -0.748 | -1.325 | 0.0977 | 0.0057 | -0.0283 |
| H8 | 4.465 | -1.896 | 3.325 | 0.0000 | -0.0001 | 0.0001 |
| H9 | 4.038 | -4.133 | 1.274 | 0.0000 | -0.0002 | 0.0000 |
| H10 | 3.503 | -1.181 | -2.064 | 0.0001 | 0.0001 | 0.0004 |
| H11 | 4.163 | 1.262 | 0.085 | 0.0001 | 0.0002 | 0.0001 |
| H12 | -0.402 | -2.230 | 0.376 | 0.0000 | 0.0000 | 0.0000 |
| H13 | -0.012 | 3.391 | -0.768 | 0.0000 | -0.0004 | -0.0001 |
| H14 | -0.541 | 1.058 | -3.095 | -0.0001 | -0.0001 | 0.0000 |
| H15 | -3.973 | 1.972 | 1.420 | -0.0001 | -0.0003 | -0.0002 |
| H16 | -4.510 | 3.156 | -1.669 | -0.0001 | 0.0000 | -0.0002 |
| H17 | -6.273 | -0.804 | -0.848 | -0.0988 | -0.0047 | 0.0290 |